## Enthalpies of isomers (calculated, isolated molecules, 298.15 K)

### C8H7NOS (±2 kJ/mol)

isomer                   enthalpy above the lowest of these (kJ/mol)
Oc1cc2cccc(S)c2[nH]1     0
N#Cc1ccc([C@@H](O)S)cc1  46
N#CCC(=O)Cc1cccs1        70
N#Cc1cccc(OCS)c1         83
Sc1ccc(-c2ccco2)[nH]1    86
S=C=NCOc1ccccc1          93
N#CC/C(O)=C/c1cccs1      94
N#CCOc1cccc(S)c1         103
O=CC(=S)Cc1ccncc1        118
NC(=O)C=C=Cc1cccs1       123
C#Cc1cccnc1[S@@](C)=O    289
C#CC[C@@H](N=O)c1cccs1   428

### C11H14BrN3O2 (±1.1 kJ/mol)

isomer                                      enthalpy above the lowest of these (kJ/mol)
Br[C@@H]1CCC[C@@H]1/C=N\[C@@H]1OCNc2ocnc21  0
Br[C@@H]1CCC[C@H]1/C=N/[C@@H]1OCNc2ocnc21   6
Br[C@@H]1CCC[C@@H]1/C=N/[C@@H]1OCNc2ocnc21  9
Br[C@@H]1CCC[C@@H]1/C=N\[C@H]1OCNc2ocnc21   24

### C8H8N4O2S (±3 kJ/mol)

isomer                        enthalpy above the lowest of these (kJ/mol)
O=S(=O)(Nc1cnn[nH]1)c1ccccc1  0
Cc1ccc2nnncc2c1S(N)(=O)=O     58
COCc1nnc(Oc2cnccn2)s1         64

### C10H10F6N2O2 (±1.3 kJ/mol)

isomer                                                          enthalpy above the lowest of these (kJ/mol)
N#C[C@@H]1C[C@@H](C(F)F)[C@@H](OC(F)(F)F)[C@H](F)[C@@H]1C(N)=O  0
N#C[C@@H]1C[C@H](C(F)F)[C@@H](OC(F)(F)F)[C@@H](F)[C@H]1C(N)=O   1
N#C[C@@H]1C[C@@H](C(F)F)[C@H](OC(F)(F)F)[C@H](F)[C@H]1C(N)=O    2
N#C[C@@H]1C[C@@H](C(F)F)[C@@H](OC(F)(F)F)[C@@H](F)[C@H]1C(N)=O  20

### C14H12Cl2O (±3 kJ/mol)

isomer                            enthalpy above the lowest of these (kJ/mol)
Clc1ccc([C@@H](Cl)COc2ccccc2)cc1  0
Clc1ccc(COCc2ccc(Cl)cc2)cc1       11

### C8H4N2 (±1.9 kJ/mol)

isomer            enthalpy above the lowest of these (kJ/mol)
C#Cc1ccc(C#N)cn1  0
C#Cc1cccc(C#N)n1  5

### C8H15NO3 (±0.9 kJ/mol)

isomer                         enthalpy above the lowest of these (kJ/mol)
COC(=O)C[C@]1(N)C[C@@H](OC)C1  0
COC(=O)C[C@]1(N)C[C@H](OC)C1   2

### C7H6F6O2 (±1 kJ/mol)

isomer                              enthalpy above the lowest of these (kJ/mol)
C=C[C@@H](O/C=C/C(F)(F)F)OC(F)(F)F  0
C=C[C@@H](O/C=C\C(F)(F)F)OC(F)(F)F  11